# Calculated conformers (isolated molecules, atoms numbered as in the SMILES, hydrogens last, ±0.004 eV)

## N#Cc1ccc(CP)cc1

conformer: shape | energy above the lowest (eV)
1: C5-C6-C7-P8 89°; C6-C7-P8-H15 47° | 0.000
2: C5-C6-C7-P8 -93°; C6-C7-P8-H15 165° | 0.025

## N#Cc1ccc(C[P@@H]B(O)O)cc1

1: C5-C6-C7-P8 99°; C6-C7-P8-B9 -54°; C7-P8-B9-O10 -59°; P8-B9-O10-H19 -2°; P8-B9-O11-H20 174° | 0.000
2: C5-C6-C7-P8 92°; C6-C7-P8-B9 -56°; C7-P8-B9-O10 115°; P8-B9-O10-H19 -7°; P8-B9-O11-H20 -5° | 0.053
3: C5-C6-C7-P8 -110°; C6-C7-P8-B9 87°; C7-P8-B9-O10 -20°; P8-B9-O10-H19 -175°; P8-B9-O11-H20 178° | 0.097